Reaction enthalpies from bond strengths (calculated, gas phase, 298.15 K, bond dissociation enthalpies in kcal/mol, ±0.5 kcal/mol):

C#CC1CC1(N)OCC + hydrogen ([H][H]) -> ammonia (N) + C#CC1CC1OCC; broken N-C in C#CC1CC1(N)OCC 95.1, H-H in hydrogen ([H][H]) 104.1; formed N-H in ammonia (N) 107.2, C-H in C#CC1CC1OCC 102.8; ΔH 199.2 - 210.0 = -10.8 kcal/mol